**Dissociation curves of OB(O)N1CC1 and methanol, CO, H···O, calculated (gas phase, molecules kept rigid in the shapes that they have in contact, zero with the same shapes far apart, ±0.1 kcal/mol)**

distance (Å): interaction energy (kcal/mol)
1.46: -1.7
1.66: -6.6
1.86: -7.7
2.06: -7.2
2.26: -6.1
2.56: -4.5
2.86: -3.2
3.36: -1.9
3.86: -1.2
4.86: -0.5
5.86: -0.3
7.86: -0.1